Distorted molecules: calculated forces (eV/Å, ±0.009) and positions (Å); atoms in the order of the SMILES, hydrogens last

**C=C[C@H](CN)C[C@H](C=C)CF**

Energy above the relaxed shape: 0.471 eV

{"atoms": ["C", "C", "C", "C", "N", "C", "C", "C", "C", "C", "F", "H", "H", "H", "H", "H", "H", "H", "H", "H", "H", "H", "H", "H", "H", "H", "H"],
 "forces": [[1.068, -0.468, 0.247], [0.003, 0.643, -1.286], [-2.426, -0.907, -0.645], [-1.266, 2.172, 0.326], [-0.695, 0.014, 0.143], [0.344, 0.042, 1.61], [0.978, -0.401, -1.424], [0.01, 0.46, -3.618], [1.72, -1.048, 4.588], [-1.408, 0.409, 1.631], [0.709, -0.293, -1.032], [-0.843, 0.342, -0.36], [-0.359, 0.093, 0.343], [1.031, -0.508, 0.55], [1.075, -0.406, 0.82], [0.874, -0.588, 0.342], [0.486, -0.506, -0.745], [0.406, -0.03, 0.231], [0.334, -0.181, -0.415], [-0.319, 0.212, -0.272], [0.261, -0.112, -0.421], [-0.613, 0.221, 0.709], [-0.513, 0.222, 0.439], [0.079, 0.065, -0.426], [-1.351, 0.631, -0.997], [0.208, -0.124, -0.08], [0.207, 0.044, -0.258]],
 "positions": [[-0.485, 1.441, 2.145], [-0.724, 1.402, 0.839], [0.303, 0.968, -0.208], [0.72, 2.08, -1.12], [1.417, 3.203, -0.465], [-0.342, -0.166, -1.08], [-0.663, -1.432, -0.245], [0.587, -2.084, 0.29], [0.877, -2.242, 1.528], [-1.39, -2.431, -1.141], [-0.639, -2.803, -2.193], [0.483, 1.074, 2.554], [-1.2, 1.82, 2.84], [-1.693, 1.799, 0.415], [1.154, 0.55, 0.254], [-0.196, 2.532, -1.609], [1.361, 1.736, -1.893], [2.256, 2.841, -0.05], [0.843, 3.542, 0.315], [-1.266, 0.195, -1.507], [0.332, -0.43, -1.877], [-1.309, -1.182, 0.564], [1.314, -2.409, -0.48], [0.202, -1.954, 2.342], [1.835, -2.713, 1.934], [-1.667, -3.314, -0.559], [-2.335, -1.994, -1.484]]}

**C#CC/C=C/OC**

Energy above the relaxed shape: 0.509 eV

{"atoms": ["C", "C", "C", "C", "C", "O", "C", "H", "H", "H", "H", "H", "H", "H", "H"],
 "forces": [[0.005, 0.029, 0.01], [-0.136, -0.22, -0.091], [-2.828, -1.235, -0.597], [-0.196, -0.1, 0.075], [-0.005, 0.048, -0.033], [-0.004, -0.006, 0.037], [0.002, -0.025, 0.006], [0.005, 0.003, 0.003], [-0.218, -0.083, -0.063], [3.379, 1.552, 0.654], [0.002, 0.007, 0.011], [-0.007, 0.01, -0.002], [0.001, 0.002, -0.003], [0.009, 0.009, 0.001], [-0.007, 0.009, -0.008]],
 "positions": [[-1.345, 2.072, 2.233], [-1.182, 0.941, 1.851], [-0.982, -0.43, 1.384], [-0.142, -0.554, 0.14], [0.385, 0.496, -0.494], [1.147, 0.482, -1.612], [1.407, -0.792, -2.165], [-1.492, 3.066, 2.575], [-0.528, -1.008, 2.192], [-2.158, -0.969, 1.172], [0.015, -1.561, -0.217], [0.233, 1.506, -0.142], [2.018, -0.625, -3.045], [0.478, -1.291, -2.45], [1.949, -1.422, -1.455]]}

**COC(=O)CC(O)(O)c1ccc(F)cc1**

Energy above the relaxed shape: 1.693 eV

{"atoms": ["C", "O", "C", "O", "C", "C", "O", "O", "C", "C", "C", "C", "F", "C", "C", "H", "H", "H", "H", "H", "H", "H", "H", "H", "H", "H"],
 "forces": [[1.001, -0.062, 8.018], [1.181, 0.448, -1.728], [-0.111, 0.601, -4.687], [0.577, -0.402, 2.275], [0.746, -3.628, 2.085], [0.53, -0.703, 1.224], [-1.483, -0.109, 0.298], [-1.827, 0.368, 0.038], [0.343, 0.688, -0.042], [0.064, -0.026, -1.999], [-0.445, -1.009, -2.804], [-1.892, -0.457, 0.57], [-0.043, -0.206, 0.776], [1.492, 0.396, 2.475], [1.17, 0.989, -0.749], [-0.426, 3.536, -0.691], [-2.032, -3.872, -4.662], [0.54, 0.032, -0.471], [-1.42, 0.453, -0.653], [0.63, 2.148, 0.204], [0.446, 0.273, 0.0], [0.909, 0.067, -0.78], [-0.192, 0.115, 1.685], [1.038, 0.847, 0.74], [-0.257, -0.02, -1.147], [-0.538, -0.465, 0.026]],
 "positions": [[3.751, 0.18, -2.944], [2.926, -0.173, -1.609], [1.637, 0.041, -1.747], [1.169, 0.426, -2.851], [0.832, -0.365, -0.621], [-0.314, 0.559, -0.353], [0.362, 1.803, -0.133], [-1.155, 0.582, -1.414], [-1.136, 0.052, 0.867], [-2.358, -0.608, 0.746], [-3.095, -1.024, 1.868], [-2.491, -0.83, 3.066], [-3.164, -1.251, 4.138], [-1.333, -0.162, 3.233], [-0.636, 0.276, 2.146], [3.569, 1.153, -3.076], [3.442, -0.381, -3.653], [4.708, -0.049, -2.517], [1.584, -0.511, 0.226], [0.438, -1.459, -0.825], [-0.379, 2.41, 0.007], [-0.68, 0.753, -2.216], [-2.649, -0.784, -0.336], [-4.029, -1.618, 1.675], [-0.975, -0.028, 4.283], [0.294, 0.858, 2.258]]}

**COc1ccc([SiH2]CCN)cc1**

Energy above the relaxed shape: 0.559 eV

{"atoms": ["C", "O", "C", "C", "C", "C", "Si", "C", "C", "N", "C", "C", "H", "H", "H", "H", "H", "H", "H", "H", "H", "H", "H", "H", "H", "H", "H"],
 "forces": [[0.018, 0.038, 0.006], [0.046, -0.003, -0.006], [-0.114, -0.261, 0.01], [-0.054, 0.028, -0.003], [-0.027, 0.001, 0.007], [0.086, -0.023, -0.004], [-0.022, 0.019, 0.011], [-0.013, -0.046, 0.003], [-0.005, 0.007, 0.008], [-0.015, 0.02, -0.015], [-0.187, -0.175, -0.009], [-2.18, -3.04, 0.029], [-0.01, -0.012, -0.009], [-0.009, -0.01, 0.008], [-0.003, -0.01, -0.002], [0.013, -0.013, 0.001], [0.015, 0.013, -0.001], [0.004, -0.006, 0.002], [0.005, -0.002, -0.001], [-0.007, 0.027, 0.002], [0.017, 0.018, -0.01], [0.004, -0.002, -0.008], [0.0, -0.009, 0.003], [0.022, -0.003, 0.012], [-0.001, -0.015, -0.004], [0.001, 0.01, 0.003], [2.418, 3.451, -0.034]],
 "positions": [[2.271, -3.798, -0.923], [0.869, -3.628, -0.846], [0.405, -2.352, -0.802], [1.215, -1.218, -0.821], [0.627, 0.045, -0.771], [-0.757, 0.213, -0.706], [-1.535, 1.899, -0.596], [-1.658, 2.471, 1.192], [-0.374, 2.232, 1.975], [0.756, 2.829, 1.259], [-1.546, -0.948, -0.692], [-0.982, -2.212, -0.736], [2.77, -3.37, -0.052], [2.675, -3.342, -1.829], [2.441, -4.868, -0.949], [2.289, -1.302, -0.876], [1.267, 0.917, -0.772], [-2.913, 1.801, -1.135], [-0.791, 2.869, -1.423], [-1.919, 3.533, 1.211], [-2.486, 1.943, 1.674], [-0.481, 2.606, 3.0], [-0.186, 1.16, 2.039], [1.62, 2.658, 1.754], [0.643, 3.834, 1.21], [-2.625, -0.864, -0.655], [-1.716, -3.282, -0.727]]}

**CC#CC#CCS**

Energy above the relaxed shape: 0.095 eV

{"atoms": ["C", "C", "C", "C", "C", "C", "S", "H", "H", "H", "H", "H", "H"],
 "forces": [[0.482, -0.661, -0.83], [-0.154, -0.456, 0.938], [0.375, 1.508, -1.655], [-0.795, -2.364, 2.423], [0.605, 1.603, -1.296], [-0.151, 0.157, -0.469], [0.278, -0.103, 0.114], [-0.297, 0.256, 0.311], [0.134, 0.118, 0.377], [-0.314, 0.05, 0.008], [-0.079, 0.05, -0.077], [-0.1, -0.218, 0.129], [0.013, 0.058, 0.027]],
 "positions": [[0.76, 2.31, -2.713], [0.371, 1.336, -1.706], [0.093, 0.533, -0.825], [-0.286, -0.325, 0.137], [-0.604, -1.145, 1.008], [-0.945, -2.056, 2.095], [0.424, -2.434, 3.209], [1.167, 1.773, -3.591], [1.554, 2.967, -2.389], [-0.062, 2.924, -3.05], [-1.784, -1.684, 2.676], [-1.229, -3.005, 1.651], [0.675, -1.169, 3.552]]}

**CC#CC[C@H](CO)NC(C)=O**

Energy above the relaxed shape: 0.315 eV

{"atoms": ["C", "C", "C", "C", "C", "C", "O", "N", "C", "C", "O", "H", "H", "H", "H", "H", "H", "H", "H", "H", "H", "H", "H", "H"],
 "forces": [[-0.005, 0.0, -0.008], [-0.027, -0.04, 0.006], [-0.158, 0.082, 0.404], [-0.556, -0.497, 0.585], [2.925, 4.299, -1.603], [-0.577, -0.613, 0.091], [-0.387, -0.311, -0.266], [-0.379, -1.216, 0.064], [0.063, 0.192, 0.083], [0.002, 0.021, -0.055], [-0.036, -0.057, 0.006], [0.009, -0.003, 0.004], [-0.002, 0.001, -0.004], [-0.004, -0.006, -0.002], [0.054, -0.058, -0.141], [0.052, -0.032, -0.101], [-1.317, -1.627, 0.755], [0.047, 0.035, 0.027], [0.125, 0.026, 0.105], [-0.024, -0.003, -0.003], [0.211, -0.199, 0.062], [-0.009, 0.013, -0.01], [0.001, -0.005, -0.003], [-0.007, 0.0, 0.004]],
 "positions": [[-2.778, -1.214, 2.226], [-1.891, -0.239, 1.594], [-1.149, 0.57, 1.092], [-0.25, 1.547, 0.472], [0.222, 1.039, -0.869], [-0.824, 0.833, -1.914], [-1.432, -0.432, -1.711], [1.134, -0.042, -0.824], [2.376, 0.024, -0.286], [3.112, -1.288, -0.174], [2.865, 1.079, 0.089], [-3.818, -1.004, 1.987], [-2.664, -1.185, 3.308], [-2.547, -2.222, 1.888], [-0.772, 2.5, 0.363], [0.608, 1.72, 1.121], [0.886, 1.952, -1.275], [-1.564, 1.637, -1.877], [-0.403, 0.8, -2.917], [-1.815, -0.428, -0.826], [0.717, -0.93, -1.046], [3.191, -1.548, 0.88], [2.617, -2.097, -0.704], [4.119, -1.156, -0.562]]}